Geometry of Sc1ccccc1Cc1ccccc1, C13H12S, calculated (isolated molecules, Å, at the energy minimum)

26
C13H12S
S -0.7132 -2.5598 0.6082
C -0.1805 -1.1971 1.6059
C 0.5707 -1.4994 2.7412
C 0.9711 -0.4938 3.6118
C 0.6367 0.8266 3.3402
C -0.1084 1.1265 2.2053
C -0.5400 0.1311 1.3296
C -1.3541 0.4909 0.1188
C -0.5954 0.3952 -1.1891
C -1.2627 0.0257 -2.3577
C -0.5873 -0.0501 -3.5707
C 0.7709 0.2423 -3.6311
C 1.4453 0.6097 -2.4721
C 0.7672 0.6838 -1.2598
H -0.5094 -1.9868 -0.5852
H 0.8467 -2.5277 2.9301
H 1.5508 -0.7432 4.4891
H 0.9511 1.6177 4.0056
H -0.3743 2.1544 1.9940
H -1.7258 1.5107 0.2388
H -2.2267 -0.1637 0.0626
H -2.3182 -0.2121 -2.3125
H -1.1193 -0.3444 -4.4646
H 1.3003 0.1762 -4.5709
H 2.5025 0.8321 -2.5086
H 1.3021 0.9552 -0.3591

Rotational constants (GHz): 1.158, 0.408, 0.358